**Heats of reaction (calculated, gas phase, 298.15 K, from a machine-learned potential, ±0.6 kcal/mol)**

reaction,ΔH (kcal/mol),ΔG (kcal/mol)
CC(Cl)CCBr → C=CCCBr + Cl,18.6,7.5
CC(Cl)CCBr → CC=CCBr + Cl,16.1,4.9
CC(Cl)CCC(=O)O + CN → CNC(=O)CCC(C)Cl + O,-5.6,-5.4
CC(Cl)CCC(=O)O + C → CCCC(C)Cl + O=CO,10.7,8.5
CC(Cl)CCC(C)(C)C + ClCl → CC(C)(C)CCC(Cl)CCl + Cl,-27.7,-27.1
CC(Cl)CCC(C)(C)C + O → CC(O)CCC(C)(C)C + Cl,5.8,6.1
CC(Cl)CCC(N)=O + C → CCCC(C)Cl + NC=O,10.1,7.8
CC(Cl)CCC(N)=O + ClCl → NC(=O)CCC(Cl)CCl + Cl,-26.7,-26.2
CC(Cl)CCC1CC1 + ClCl → CC(Cl)C(Cl)CC1CC1 + Cl,-30.2,-29.7
CC(Cl)CCC1CC1 + O → CC(O)CCC1CC1 + Cl,6.1,6.5
CC(Cl)CCN(C)C + C → CC(C)Cl + CCN(C)C,3.5,1.2
CC(Cl)CCN(C)C → CC=CCN(C)C + Cl,15.9,4.7